Computed proton affinities (gas phase, 298.15 K, machine-learned potential, ±0.5 kcal/mol):

CN(CF)[N+](=O)[O-]:

ion formed              atom  proton affinity (kcal/mol)
C[NH+](CF)[N+](=O)[O-]  N     183.9

CS(=O)(=O)CC(=S)CN:

ion formed               atom  proton affinity (kcal/mol)
CS(=O)(=O)CC(=S)C[NH3+]  N     220.8
CS(=O)(=O)CC(=[SH+])CN   S     199.4

COCNS(=O)(=O)CS:

ion formed            atom  proton affinity (kcal/mol)
C[OH+]CNS(=O)(=O)CS   O     197.9
COCNS(=O)(=[OH+])CS   O     195.7
COCNS(=O)(=O)C[SH2+]  S     185.8

CSN1CCOC(F)C1:

ion formed         atom  proton affinity (kcal/mol)
CS[NH+]1CCOC(F)C1  N     215.5
C[SH+]N1CCOC(F)C1  S     199.5
CSN1CC[OH+]C(F)C1  O     186.0

SC1CCN(S)CC1:

ion formed         atom  proton affinity (kcal/mol)
SC1CC[NH+](S)CC1   N     214.9
SC1CCN([SH2+])CC1  S     190.2
SN1CCC([SH2+])CC1  S     189.7

COC(=O)C(C)CC=O:

ion formed           atom  proton affinity (kcal/mol)
COC(=[OH+])C(C)CC=O  O     210.1

OCC1C=CC=CC=C1:

ion formed           atom  proton affinity (kcal/mol)
[OH2+]CC1C=CC=CC=C1  O     196.0